Geometry of CC#CC/C(O)=C/c1ccc(Cl)cc1, C12H11ClO, calculated (isolated molecules, Å, at the energy minimum):

25
C12H11ClO
C -3.1172 1.4034 -2.7973
C -1.8974 1.4928 -3.4525
H -2.0549 0.6584 0.3172
C -3.1752 1.1054 -1.4431
H 2.4158 1.0613 1.6948
C 2.2861 -1.0087 1.9478
C 0.7681 0.3313 0.5546
C 2.1676 0.1793 1.0984
H 2.8746 0.1332 0.2728
O -0.2294 0.0935 1.4486
H 1.4067 0.9054 -1.3077
C -0.7313 1.2735 -2.7345
H -1.8656 1.7279 -4.5061
H 2.3349 -2.8847 4.5730
C 0.5270 0.7336 -0.7014
C 2.2942 -1.9763 2.6694
C -0.7530 0.9625 -1.3683
H 0.1383 -0.4340 2.1681
H -4.1335 1.0449 -0.9487
C -2.0013 0.8880 -0.7341
H 1.5002 -3.8138 3.3259
C 2.3489 -3.1615 3.5209
H 0.2207 1.3407 -3.2448
H 3.2602 -3.7238 3.3277
Cl -4.5844 1.6678 -3.6806

Rotational constants (GHz): 2.068, 0.191, 0.182